Computed positions (Å) and forces (eV/Å, ±0.009), a distorted molecule. Atoms in the order of the SMILES, hydrogens last

## C=CCS/C=C\C=O

Energy above the relaxed shape: 2.581 eV

{"atoms": ["C", "C", "C", "S", "C", "C", "C", "O", "H", "H", "H", "H", "H", "H", "H", "H"],
 "positions": [[1.914, 1.991, 0.051], [0.847, 1.782, 0.568], [-0.521, 1.675, 0.455], [-1.276, 0.023, 0.637], [-0.295, -0.831, -0.494], [-0.414, -2.138, -0.808], [-1.418, -2.99, -0.191], [-2.213, -2.584, 0.64], [2.939, 1.99, 0.391], [1.731, 2.244, -0.986], [1.11, 1.449, 1.911], [-1.135, 2.308, 1.096], [-0.638, 2.016, -0.572], [0.48, -0.238, -0.964], [0.259, -2.572, -1.535], [-1.433, -4.045, -0.508]],
 "forces": [[6.819, 2.173, -6.617], [-2.905, -3.584, 13.492], [-3.167, 0.362, -2.7], [0.275, 0.001, 0.055], [-0.017, -0.038, -0.002], [0.011, 0.003, -0.014], [-0.027, 0.016, 0.026], [0.035, 0.019, -0.032], [-0.376, -0.105, 0.33], [0.955, 0.302, -0.925], [-0.732, 0.769, -3.193], [0.426, 0.05, 0.088], [-1.287, 0.034, -0.516], [-0.003, -0.024, -0.007], [-0.001, 0.006, 0.006], [-0.005, 0.014, 0.012]]}